# Geometry (computed, isolated molecules, Å, at the energy minimum)

## C[C@H](c1ccsn1)[C@H]1C[C@H](Cl)[C@@H]2CCC[C@@H]2CCS1, C15H22ClNS2

Rotational constants (GHz): 0.457, 0.204, 0.178

41
C[C@H](c1ccsn1)[C@H]1C[C@H](Cl)[C@@H]2CCC[C@@H]2CCS1 C15H22ClNS2
H -0.2138 0.3450 -3.6335
H -3.4840 1.4129 0.6327
C 0.0564 1.6826 1.1086
C -0.0625 0.7316 -2.6209
C -2.7037 0.8162 0.1632
H 2.7409 -0.3802 3.4071
H 2.0940 1.1936 2.9661
H -2.3997 2.4689 -1.1620
H -2.2756 -1.2267 -2.4881
N 0.5883 -2.5542 0.8204
C 2.3871 0.2229 2.5720
S 1.1768 -4.0190 0.3694
C -0.6505 2.3960 -0.0321
C -3.2425 -0.2866 -0.7488
H -3.6421 -1.1335 -0.1933
H 0.3893 -0.5457 2.5907
H 0.8330 2.3475 1.4874
C 1.0628 -0.1099 -2.0232
Cl -1.3127 3.9334 0.6643
H 3.6886 -2.0617 1.9375
H -1.3296 -1.2350 -1.0061
H -4.0397 0.1050 -1.3848
S 1.9334 0.5768 -0.5967
C -1.7938 1.6652 -0.7449
H -2.1270 0.3502 0.9635
C 1.5441 -1.8476 1.4044
C 2.8039 -2.4960 1.5029
H 3.5323 -4.4787 0.8669
H 0.0843 2.7285 -0.7611
H 1.8468 -0.2187 -2.7734
H -0.6506 1.5196 1.9256
C 0.6619 0.3536 0.6886
C -2.0279 -0.6423 -1.6014
H 0.2904 1.7583 -2.7455
H -0.1045 -0.2672 0.2313
H -2.1040 1.1078 -2.7605
H 0.7253 -1.1144 -1.7660
C 1.2137 -0.4528 1.8756
C -1.4521 0.7308 -1.9677
C 2.7459 -3.7472 0.9515
H 3.2169 0.3711 1.8800

## C[C@H](c1ccsn1)[C@H]1C[C@@H](Cl)[C@@H]2CCC[C@H]2CCS1, C15H22ClNS2

Rotational constants (GHz): 0.539, 0.179, 0.155

41
C[C@H](c1ccsn1)[C@H]1C[C@@H](Cl)[C@@H]2CCC[C@H]2CCS1 C15H22ClNS2
C -1.7991 1.0158 1.5345
C 1.8828 0.1958 -3.3264
C -0.3820 -1.0117 -0.3354
H 2.8765 -0.1068 -3.6553
C 1.5334 -0.5086 -2.0123
H -0.9864 1.9596 4.7066
C 1.7349 -1.9911 -2.1942
N 0.9092 -2.6642 -2.9785
H 1.1682 -0.0840 -4.1001
H 3.5262 -2.3519 -0.9426
C -1.8754 1.7245 -0.9738
H -0.3729 -1.4314 1.7310
C -0.2790 0.6906 1.6484
H 3.3500 -4.8816 -1.7477
H -1.4730 -0.9640 -0.3088
H 1.8713 1.2777 -3.2163
H -0.1708 -0.1232 3.6538
H -2.3615 0.1121 1.2838
C 2.7852 -2.7523 -1.6155
H -2.3921 0.8040 -1.2506
H -2.2893 2.5142 -1.5999
H -0.1464 -2.0627 -0.5173
C -2.2132 1.4962 2.9447
H -0.5765 2.8748 3.2572
H -0.5503 -0.5790 -2.3903
C 0.0519 0.8186 3.1417
C 0.0722 -0.6756 1.0813
H -1.5534 2.9897 0.7279
H 2.2156 -0.1718 -1.2324
C -0.9069 1.8994 3.6223
H 0.2819 1.4479 1.1031
H -3.1755 2.3405 0.5821
C 0.0836 -0.2306 -1.5706
Cl 1.8504 -0.9543 1.2867
C -2.1162 2.0822 0.4889
S -0.1397 1.5770 -1.4847
S 1.3702 -4.2394 -3.0438
H 1.1011 1.0477 3.3143
H -2.9465 2.3015 2.9001
H -2.6654 0.6733 3.5013
C 2.7068 -4.0590 -2.0130

## Brc1csc(-c2ccccc2)n1, C9H6BrNS

Rotational constants (GHz): 1.568, 0.277, 0.235

18
Brc1csc(-c2ccccc2)n1 C9H6BrNS
H -1.9276 0.8040 0.1731
Br -1.4060 0.8048 -4.6731
H -2.2557 0.8391 2.6312
C -0.2830 0.2630 -3.2765
H 1.9758 -0.8645 0.7305
C 0.9589 -0.2612 -3.4640
H 1.4782 -0.4434 -4.3874
C 1.0469 -0.4898 1.1412
C -1.1545 0.4501 0.8391
C 0.2026 -0.0366 -1.1643
S 1.6398 -0.6203 -1.9360
H -0.4640 0.0206 4.1295
C 0.0390 -0.0291 0.2928
N -0.7139 0.3925 -1.9942
H 1.6515 -0.8304 3.1669
C -0.3232 0.0063 3.0582
C 0.8658 -0.4716 2.5178
C -1.3306 0.4664 2.2152

## CC(=O)NC#COc1cc([N+](=O)[O-])nc(B(O)O)n1, C8H7BN4O6

Rotational constants (GHz): 0.628, 0.170, 0.139

26
CC(=O)NC#COc1cc([N+](=O)[O-])nc(B(O)O)n1 C8H7BN4O6
N 0.1691 -2.3761 3.0209
H -2.9133 1.9692 -0.6473
H 2.4964 0.1222 -0.0115
O -1.2179 4.2571 -3.3233
C 0.4466 -3.6864 2.6451
H -1.0839 -3.9412 1.1715
H 0.4787 -2.1194 3.9445
C -0.0083 -4.0788 1.2696
C -1.1351 2.6085 -1.6965
C -1.0653 0.9655 -0.0705
N 0.2282 0.8291 -0.2337
H 0.4717 -3.4508 0.5204
C -1.8512 1.8661 -0.7891
H 2.3865 2.8010 -2.7480
O 3.0739 0.5794 -0.6289
O 3.0058 2.2178 -2.2992
O -1.7200 0.1944 0.8442
C -0.9968 -0.6548 1.5509
O -3.0677 3.6907 -2.3321
C 0.8109 1.6181 -1.1582
N 0.1640 2.5163 -1.9066
N -1.8634 3.6090 -2.5278
O 1.0227 -4.4179 3.4150
C -0.4657 -1.4657 2.2569
B 2.3813 1.4645 -1.3741
H 0.2531 -5.1179 1.1079

## C=C[C@H](CCO)S/C=C/Cc1ccccc1, C14H18OS

Rotational constants (GHz): 0.751, 0.250, 0.213

34
C=C[C@H](CCO)S/C=C/Cc1ccccc1 C14H18OS
C 1.6743 1.1956 -0.3888
H -0.4319 0.1213 0.7386
H -2.4174 -2.3648 -0.2130
C 1.9412 -0.1031 -0.5296
C -2.4093 0.6397 1.2545
H 1.5115 3.8267 -1.1165
C 1.9976 2.8265 -2.9392
H 0.1639 3.6684 -2.2421
H 1.0707 -4.3642 1.2666
C 0.2829 -3.6355 1.3957
C 0.5578 1.8964 -1.0876
H 2.2658 1.8036 0.2888
C -1.7567 -1.7444 1.7292
C 0.2150 -2.8782 2.5598
C -2.8064 -0.6784 1.8699
H -3.1646 1.4180 1.2519
H -0.8441 -1.3452 3.6260
C -0.6709 -3.4521 0.3997
H 0.9501 -3.0169 3.3401
H 1.3499 -0.7262 -1.1886
C 1.0273 3.1489 -1.8239
H -3.0337 -0.5232 2.9281
H 2.7484 -0.5750 0.0123
O 1.3114 2.0208 -3.8893
H -0.6283 -4.0408 -0.5063
C -1.6815 -2.5126 0.5674
H 0.0732 1.2222 -1.7924
H 2.3447 3.7548 -3.4001
C -0.7990 -1.9399 2.7226
H 2.8640 2.2930 -2.5396
S -0.7012 2.4413 0.1227
H 1.9334 1.7525 -4.5662
H -3.7373 -1.0141 1.4059
C -1.2007 0.8851 0.7437

## OCCn1cncc1C(F)(F)F, C6H7F3N2O

Rotational constants (GHz): 1.320, 0.793, 0.587

19
OCCn1cncc1C(F)(F)F C6H7F3N2O
F -2.4422 0.4766 2.2088
H 0.7892 -1.9732 0.4291
H -3.0700 1.2302 -0.3424
C 1.5473 -1.4277 -0.1345
C -1.1862 0.3333 1.7973
F -0.4171 1.1444 2.5427
C -2.0279 1.0494 -0.5358
H 0.5801 -1.7422 -1.7914
C -1.0759 0.6246 0.3515
H 2.1643 0.5989 -0.4637
C -0.1985 0.9396 -1.6193
N 0.1072 0.5608 -0.3508
N -1.4694 1.2421 -1.7697
O 1.4973 -1.7482 -1.5105
H 1.5195 0.3055 1.1543
H 2.5280 -1.7375 0.2222
F -0.8000 -0.9200 2.1008
H 0.5549 0.9758 -2.3878
C 1.3995 0.0676 0.0993